Reaction enthalpies from bond strengths, calculated (isolated molecules, 298.15 K, bond dissociation enthalpies in kJ/mol, machine-learned potential, ±2 kJ/mol)

C#CCCC(=O)SC + C (methane) → C#CCCC + CSC=O: ΔH 39.0 kJ/mol
  broken: C-C in C#CCCC(=O)SC 349.5, C-H in C (methane) 438.0
  formed: C-C in C#CCCC 379.0, C-H in CSC=O 369.5